Calculated electron affinities of radicals (gas phase, 298.15 K, machine-learned potential, ±2 kJ/mol)

radical	anion	electron affinity (kJ/mol)
CCC[C](CN)C(=O)NCC(C)(C)C	CCC[C-](CN)C(=O)NCC(C)(C)C	146
CCCC(CN)C(=O)[N]CC(C)(C)C	CCCC(CN)C(=O)[N-]CC(C)(C)C	277
CCC1CC[C](C=O)CC1	CCC1CC[C-](C=O)CC1	156
[CH2]C(=O)OCC(=O)NO	[CH2-]C(=O)OCC(=O)NO	249
CC(=O)O[CH]C(=O)NO	CC(=O)O[CH-]C(=O)NO	197
CC(=O)OCC(=O)[N]O	CC(=O)OCC(=O)[N-]O	260
CC(=O)OCC(=O)N[O]	CC(=O)OCC(=O)N[O-]	185
O=S(=O)([N]C1CCCCS1)c1cnncc1C#Cc1nnsc1Br	O=S(=O)([N-]C1CCCCS1)c1cnncc1C#Cc1nnsc1Br	389
[CH2]C(=O)OC1CCC(CCl)CC1	[CH2-]C(=O)OC1CCC(CCl)CC1	186
[CH2]C(=O)C(N)(O)CCC#N	[CH2-]C(=O)C(N)(O)CCC#N	257
CC(=O)C([NH])(O)CCC#N	CC(=O)C([NH-])(O)CCC#N	210
CC(=O)C(N)([O])CCC#N	CC(=O)C(N)([O-])CCC#N	296
CC(=O)C(N)(O)C[CH]C#N	CC(=O)C(N)(O)C[CH-]C#N	179
[C]#CN(O)c1[nH]cnc1C(C)=O	[C-]#CN(O)c1[nH]cnc1C(C)=O	285
C#CN([O])c1[nH]cnc1C(C)=O	C#CN([O-])c1[nH]cnc1C(C)=O	211
CC[N]c1nnsn1	CC[N-]c1nnsn1	249
NCC(=S)OCCC[O]	NCC(=S)OCCC[O-]	232